Isomers, calculated (gas phase, 298.15 K)

C8H10N2O2 (±2 kJ/mol):

{"isomer": "NC(=O)c1ccc(CCO)nc1", "enthalpy_above_the_lowest_of_these_kj_per_mol": 0}
{"isomer": "COC(=O)N(C)c1ccncc1", "enthalpy_above_the_lowest_of_these_kj_per_mol": 46}
{"isomer": "COC(=O)c1n[nH]c2c1CCC2", "enthalpy_above_the_lowest_of_these_kj_per_mol": 101}
{"isomer": "CCOc1cc(/C=N/O)ccn1", "enthalpy_above_the_lowest_of_these_kj_per_mol": 210}
{"isomer": "COc1cnc2c(n1)C[C@H]2OC", "enthalpy_above_the_lowest_of_these_kj_per_mol": 258}

C4H5ClO3 (±0.8 kJ/mol):

{"isomer": "O=C(/C=C/Cl)OCO", "enthalpy_above_the_lowest_of_these_kj_per_mol": 0}
{"isomer": "O=C(/C=C\\Cl)OCO", "enthalpy_above_the_lowest_of_these_kj_per_mol": 12}